**Computed bond lengths and angles (isolated molecules, atoms numbered as in the SMILES, hydrogens last)**

CC(=O)[C@@H]1CCC[C@H]1C(N)=O:

| bond | length (Å) |
| --- | --- |
| C1-C2 | 1.505 |
| C2=O3 | 1.216 |
| C2-C4 | 1.512 |
| C4-C5 | 1.536 |
| C5-C6 | 1.524 |
| C6-C7 | 1.531 |
| C7-C8 | 1.539 |
| C8-C9 | 1.520 |
| C9-N10 | 1.356 |
| C9=O11 | 1.218 |
| C8-C4 | 1.548 |

| angle | value (degrees) |
| --- | --- |
| C1-C2-O3 | 121.2 |
| C1-C2-C4 | 116.9 |
| O3-C2-C4 | 122.0 |
| C2-C4-C5 | 115.2 |
| C2-C4-C8 | 114.3 |
| C5-C4-C8 | 104.8 |
| C4-C5-C6 | 102.2 |
| C5-C6-C7 | 103.5 |
| C6-C7-C8 | 105.6 |
| C7-C8-C9 | 113.3 |
| C7-C8-C4 | 105.7 |
| C9-C8-C4 | 110.0 |
| C8-C9-N10 | 113.8 |
| C8-C9-O11 | 123.1 |

CC(=O)[C@@H]1CCC[C@H]1CN:

| bond | length (Å) |
| --- | --- |
| C1-C2 | 1.504 |
| C2=O3 | 1.213 |
| C2-C4 | 1.514 |
| C4-C5 | 1.559 |
| C5-C6 | 1.536 |
| C6-C7 | 1.526 |
| C7-C8 | 1.525 |
| C8-C9 | 1.514 |
| C9-N10 | 1.464 |
| C8-C4 | 1.533 |

| angle | value (degrees) |
| --- | --- |
| C1-C2-O3 | 121.9 |
| C1-C2-C4 | 116.3 |
| O3-C2-C4 | 121.8 |
| C2-C4-C5 | 110.9 |
| C2-C4-C8 | 112.9 |
| C5-C4-C8 | 105.7 |
| C4-C5-C6 | 105.3 |
| C5-C6-C7 | 103.9 |
| C6-C7-C8 | 102.4 |
| C7-C8-C9 | 115.4 |
| C7-C8-C4 | 104.2 |
| C9-C8-C4 | 112.5 |
| C8-C9-N10 | 109.7 |

CC(=O)[C@@H]1CCC[C@H]1N:

| bond | length (Å) |
| --- | --- |
| C1-C2 | 1.504 |
| C2=O3 | 1.213 |
| C2-C4 | 1.516 |
| C4-C5 | 1.537 |
| C5-C6 | 1.532 |
| C6-C7 | 1.522 |
| C7-C8 | 1.531 |
| C8-N9 | 1.456 |
| C8-C4 | 1.559 |

| angle | value (degrees) |
| --- | --- |
| C1-C2-O3 | 122.2 |
| C1-C2-C4 | 116.0 |
| O3-C2-C4 | 121.8 |
| C2-C4-C5 | 113.9 |
| C2-C4-C8 | 108.8 |
| C5-C4-C8 | 106.2 |
| C4-C5-C6 | 105.3 |
| C5-C6-C7 | 102.8 |
| C6-C7-C8 | 103.1 |
| C7-C8-N9 | 117.8 |
| C7-C8-C4 | 103.8 |
| N9-C8-C4 | 111.7 |

CC(=O)[C@@H]1CCC[C@@H]1N(C)C:

| bond | length (Å) |
| --- | --- |
| C1-C2 | 1.505 |
| C2=O3 | 1.214 |
| C2-C4 | 1.522 |
| C4-C5 | 1.531 |
| C5-C6 | 1.545 |
| C6-C7 | 1.539 |
| C7-C8 | 1.528 |
| C8-N9 | 1.456 |
| N9-C10 | 1.455 |
| N9-C11 | 1.455 |
| C8-C4 | 1.547 |

| angle | value (degrees) |
| --- | --- |
| C1-C2-O3 | 121.3 |
| C1-C2-C4 | 117.9 |
| O3-C2-C4 | 120.8 |
| C2-C4-C5 | 111.3 |
| C2-C4-C8 | 110.7 |
| C5-C4-C8 | 101.8 |
| C4-C5-C6 | 105.7 |
| C5-C6-C7 | 106.0 |
| C6-C7-C8 | 104.6 |
| C7-C8-N9 | 115.0 |
| C7-C8-C4 | 102.6 |
| N9-C8-C4 | 114.4 |
| C8-N9-C10 | 111.7 |
| C8-N9-C11 | 110.3 |

CC(=O)[C@@H]1CCC[C@H]1N(C)C:

| bond | length (Å) |
| --- | --- |
| C1-C2 | 1.508 |
| C2=O3 | 1.212 |
| C2-C4 | 1.515 |
| C4-C5 | 1.557 |
| C5-C6 | 1.528 |
| C6-C7 | 1.523 |
| C7-C8 | 1.529 |
| C8-N9 | 1.461 |
| N9-C10 | 1.454 |
| N9-C11 | 1.455 |
| C8-C4 | 1.541 |

| angle | value (degrees) |
| --- | --- |
| C1-C2-O3 | 121.6 |
| C1-C2-C4 | 115.7 |
| O3-C2-C4 | 122.6 |
| C2-C4-C5 | 109.1 |
| C2-C4-C8 | 114.3 |
| C5-C4-C8 | 106.1 |
| C4-C5-C6 | 104.5 |
| C5-C6-C7 | 103.0 |
| C6-C7-C8 | 102.9 |
| C7-C8-N9 | 113.9 |
| C7-C8-C4 | 104.6 |
| N9-C8-C4 | 111.5 |
| C8-N9-C10 | 110.8 |
| C8-N9-C11 | 110.4 |

CC(=O)[C@@H]1CCC[C@H]1O:

| bond | length (Å) |
| --- | --- |
| C1-C2 | 1.505 |
| C2=O3 | 1.216 |
| C2-C4 | 1.508 |
| C4-C5 | 1.534 |
| C5-C6 | 1.550 |
| C6-C7 | 1.543 |
| C7-C8 | 1.519 |
| C8-O9 | 1.408 |
| C8-C4 | 1.523 |

| angle | value (degrees) |
| --- | --- |
| C1-C2-O3 | 121.6 |
| C1-C2-C4 | 117.5 |
| O3-C2-C4 | 120.9 |
| C2-C4-C5 | 115.9 |
| C2-C4-C8 | 113.5 |
| C5-C4-C8 | 102.7 |
| C4-C5-C6 | 104.2 |
| C5-C6-C7 | 106.2 |
| C6-C7-C8 | 104.6 |
| C7-C8-O9 | 111.4 |
| C7-C8-C4 | 102.8 |
| O9-C8-C4 | 114.3 |